# Geometry and vibrations of c1cnc2nnsc2c1, C5H3N3S (computed, gas phase, Å, at the energy minimum)

Vibrational wavenumbers, cm⁻¹: 196, 211, 377, 436, 470, 512, 535, 584, 616, 720, 788, 801, 804, 907, 960, 999, 1052, 1098, 1175, 1211, 1313, 1320, 1388, 1430, 1490, 1582, 1621, 3183, 3204, 3218
Zero-point energy: 48.9 kcal/mol
Entropy at 298.15 K (vibrations below 60 cm^-1 counted as 60): 334.2 J/(mol K)
Rotational constants (GHz): 3.317, 1.388, 0.979

12
C5H3N3S
N 1.29 -0.65 -0.71
C 1.59 0.57 -0.28
H 1.04 2.40 0.70
H 2.61 0.90 -0.48
C 0.70 1.42 0.39
S -2.37 -1.18 0.27
N -1.63 -2.51 -0.56
H -1.30 1.64 1.16
N -0.43 -2.29 -0.86
C -0.94 -0.27 0.20
C 0.03 -1.04 -0.47
C -0.59 1.01 0.64